**Electron affinities of radicals, computed (isolated molecules, 298.15 K, machine-learned potential, ±0.5 kcal/mol)**

| radical | anion | electron affinity (kcal/mol) |
| --- | --- | --- |
| COc1ccncc1[O] | COc1ccncc1[O-] | 56.7 |